## Computed conformers (gas phase, atoms numbered as in the SMILES, hydrogens last, from a machine-learned potential, ±0.1 kcal/mol)

### O=S(=O)(c1nc[nH]n1)[C@@H]1CCNC1

conformer	shape	energy above the lowest (kcal/mol)
1	O1-S2-C4-N5 165°; O1-S2-C9-C10 178°	0.00
2	O1-S2-C4-N5 -60°; O1-S2-C9-C10 168°	0.03
3	O1-S2-C4-N5 64°; O1-S2-C9-C10 -180°	0.34
4	O1-S2-C4-N5 -166°; O1-S2-C9-C10 47°	0.36
5	O1-S2-C4-N5 79°; O1-S2-C9-C10 -69°	0.98

### CSC(C)(C)CF

conformer	shape	energy above the lowest (kcal/mol)
1	C1-S2-C3-C4 -47°; S2-C3-C6-F7 -180°	0.00
2	C1-S2-C3-C4 168°; S2-C3-C6-F7 67°	0.62
3	C1-S2-C3-C4 56°; S2-C3-C6-F7 -68°	2.13